Conformers of CC(=O)C[C@H]1CC[C@H]([N+](=O)[O-])C1, calculated (isolated molecules, atoms numbered as in the SMILES, hydrogens last, ±0.1 kcal/mol)

conformer: shape | energy above the lowest (kcal/mol)
1: C1-C2-C4-C5 -177°; C2-C4-C5-C6 -59°; C7-C8-N9-O10 -91° | 0.00
2: C1-C2-C4-C5 -177°; C2-C4-C5-C6 68°; C7-C8-N9-O10 -73° | 0.12
3: C1-C2-C4-C5 -180°; C2-C4-C5-C6 177°; C7-C8-N9-O10 -57° | 0.44
4: C1-C2-C4-C5 179°; C2-C4-C5-C6 176°; C7-C8-N9-O10 -31° | 0.55
5: C1-C2-C4-C5 178°; C2-C4-C5-C6 -64°; C7-C8-N9-O10 -61° | 0.57